Reaction enthalpies from bond strengths, calculated (gas phase, 298.15 K, bond dissociation enthalpies in kcal/mol, machine-learned potential, ±0.6 kcal/mol)

C#Cc1ccc2cc(N(C)C)oc2c1 + F (hydrogen fluoride) → C#Cc1ccc2cc(F)oc2c1 + CNC (dimethylamine)
Broken: C-N in C#Cc1ccc2cc(N(C)C)oc2c1 106.8, F-H in F (hydrogen fluoride) 136.3
Formed: C-F in C#Cc1ccc2cc(F)oc2c1 131.4, N-H in CNC (dimethylamine) 93.8
ΔH = 243.1 - 225.2 = 17.9 kcal/mol

C#Cc1ccc2cc(OC(C)=O)oc2c1 + ClCl (chlorine) → C#Cc1ccc2c(Cl)c(OC(C)=O)oc2c1 + Cl (hydrogen chloride)
Broken: C-H in C#Cc1ccc2cc(OC(C)=O)oc2c1 121.2, Cl-Cl in ClCl (chlorine) 57.8
Formed: C-Cl in C#Cc1ccc2c(Cl)c(OC(C)=O)oc2c1 101.1, H-Cl in Cl (hydrogen chloride) 103.0
ΔH = 179.0 - 204.1 = -25.1 kcal/mol

C#Cc1ccc2cc(SC)oc2c1 + O (water) → C#CO (hydroxyacetylene) + CSc1cc2ccccc2o1
Broken: C-C in C#Cc1ccc2cc(SC)oc2c1 140.1, O-H in O (water) 118.6
Formed: C-O in C#CO (hydroxyacetylene) 122.4, C-H in CSc1cc2ccccc2o1 113.1
ΔH = 258.7 - 235.5 = 23.2 kcal/mol